## Computed enthalpies of isomers (isolated molecules, 298.15 K)

### C5H7ClO2S (±0.4 kcal/mol)

| isomer | enthalpy above the lowest of these (kcal/mol) |
| --- | --- |
| CS(=O)(=O)C1=C[C@H](Cl)C1 | 50.4 |
| O=C(CS)C(=O)CCCl | 14.4 |
| O=C1OC[C@H](CCl)[C@H]1S | 1.2 |
| O=CCC(=O)SCCCl | 10.5 |
| CS[C@H]1C(=O)OC[C@@H]1Cl | 2.9 |
| CSCC(=O)/C=C(\O)Cl | 11.2 |
| O=C1OC[C@H](S)[C@H]1CCl | 0.0 |
| CS(=O)(=O)C=C=CCCl | 53.9 |

### C8H14O4 (±0.2 kcal/mol)

| isomer | enthalpy above the lowest of these (kcal/mol) |
| --- | --- |
| CC(=O)O[C@H]1CCC[C@@H](CO)O1 | 0.7 |
| CC(=O)O[C@H]1CCC[C@H](CO)O1 | 0.0 |

### C7H8O (±0.18 kcal/mol)

| isomer | enthalpy above the lowest of these (kcal/mol) |
| --- | --- |
| C#C[C@H]1O[C@@H]1CC=C | 0.3 |
| C#C[C@H]1O[C@H]1CC=C | 0.0 |

### C10H12N2O2 (±0.2 kcal/mol)

| isomer | enthalpy above the lowest of these (kcal/mol) |
| --- | --- |
| Nc1ccc(C(=O)/C=C\[C@H](N)O)cc1 | 0.0 |
| Nc1ccc(C(=O)/C=C/[C@H](N)O)cc1 | 1.6 |

### C13H17Br (±0.2 kcal/mol)

| isomer | enthalpy above the lowest of these (kcal/mol) |
| --- | --- |
| CC(C)(C)c1cccc(/C=C\CBr)c1 | 0.4 |
| CC(C)(C)c1cccc(/C=C/CBr)c1 | 0.0 |

### C15H14N6O3 (±0.3 kcal/mol)

| isomer | enthalpy above the lowest of these (kcal/mol) |
| --- | --- |
| O=C(Nc1cncnc1[N+](=O)[O-])N[C@H]1C[C@@H]2c3ccncc3[C@H]2C1 | 33.3 |
| O=C(Nc1cncnc1[N+](=O)[O-])N[C@H]1C[C@H]2c3ccncc3[C@@H]2C1 | 33.4 |
| O=C(Nc1cncnc1[N+](=O)[O-])N[C@@H]1C[C@H]2c3ccncc3[C@H]2C1 | 1.2 |
| O=C(Nc1cncnc1[N+](=O)[O-])N[C@H]1C[C@H]2c3ccncc3[C@H]2C1 | 0.0 |

### C12H16ClN3O4P2 (±0.3 kcal/mol)

| isomer | enthalpy above the lowest of these (kcal/mol) |
| --- | --- |
| COC(=O)[C@H]1c2cnnc([P@@](C)[C@@H](Cl)P(C)C)c2[C@H]1[N+](=O)[O-] | 1.8 |
| COC(=O)[C@H]1c2cnnc([P@@](C)[C@H](Cl)P(C)C)c2[C@H]1[N+](=O)[O-] | 1.7 |
| COC(=O)[C@H]1c2cnnc([P@@](C)[C@H](Cl)P(C)C)c2[C@@H]1[N+](=O)[O-] | 0.0 |
| COC(=O)[C@H]1c2cnnc([P@](C)[C@H](Cl)P(C)C)c2[C@@H]1[N+](=O)[O-] | 1.2 |

### C11H25NSi (±0.6 kcal/mol)

| isomer | enthalpy above the lowest of these (kcal/mol) |
| --- | --- |
| CC[C@H]1CC[C@H]([Si](C)(C)CC)NC1 | 0.0 |
| CN(/C=C/[Si](C)(C)C)CC(C)(C)C | 7.6 |
| CC(C)(C[Si](C)(C)C)[C@H]1CCNC1 | 1.2 |
| CN(C)[C@H]1CCC[C@@H]([Si](C)(C)C)C1 | 3.2 |